Proton affinities of O=C(C=CC[N+](=O)[O-])CS, computed (isolated molecules, 298.15 K, from a machine-learned potential, ±2 kJ/mol)

| ion formed | atom | proton affinity (kJ/mol) |
| --- | --- | --- |
| O=[N+]([O-])CC=CC(=[OH+])CS | O | 832.1 |